## Conformers, computed (gas phase, atoms numbered as in the SMILES, hydrogens last, machine-learned potential, ±0.004 eV)

### CCCC(=S)S

{"conformer": "1", "shape": "C1-C2-C3-C4 179°; C2-C3-C4-S5 -90°; C3-C4-S6-H14 -175°", "delta_e_ev": 0.000}
{"conformer": "2", "shape": "C1-C2-C3-C4 59°; C2-C3-C4-S5 -114°; C3-C4-S6-H14 -179°", "delta_e_ev": 0.005}
{"conformer": "3", "shape": "C1-C2-C3-C4 -59°; C2-C3-C4-S5 111°; C3-C4-S6-H14 -4°", "delta_e_ev": 0.043}
{"conformer": "4", "shape": "C1-C2-C3-C4 -180°; C2-C3-C4-S5 -96°; C3-C4-S6-H14 4°", "delta_e_ev": 0.047}
{"conformer": "5", "shape": "C1-C2-C3-C4 -63°; C2-C3-C4-S5 -72°; C3-C4-S6-H14 1°", "delta_e_ev": 0.064}

### CNc1cc(O)n(C(F)F)c1

{"conformer": "1", "shape": "C1-N2-C3-C4 171°; C4-C5-O6-H17 1°; C5-N7-C8-F9 128°", "delta_e_ev": 0.000}
{"conformer": "2", "shape": "C1-N2-C3-C4 -43°; C4-C5-O6-H17 -1°; C5-N7-C8-F9 -128°", "delta_e_ev": 0.070}
{"conformer": "3", "shape": "C1-N2-C3-C4 171°; C4-C5-O6-H17 0°; C5-N7-C8-F9 -60°", "delta_e_ev": 0.099}
{"conformer": "4", "shape": "C1-N2-C3-C4 169°; C4-C5-O6-H17 -155°; C5-N7-C8-F9 -176°", "delta_e_ev": 0.111}
{"conformer": "5", "shape": "C1-N2-C3-C4 41°; C4-C5-O6-H17 0°; C5-N7-C8-F9 -60°", "delta_e_ev": 0.170}

### O=C=C(CC(=O)O)c1ccc(Cl)cc1

{"conformer": "1", "shape": "C2-C3-C4-C5 -112°; C3-C4-C5-O6 -127°; C4-C5-O7-H17 179°; C2-C3-C8-C9 -180°", "delta_e_ev": 0.000}
{"conformer": "2", "shape": "C2-C3-C4-C5 -103°; C3-C4-C5-O6 -115°; C4-C5-O7-H17 -179°; C2-C3-C8-C9 171°", "delta_e_ev": 0.001}
{"conformer": "3", "shape": "C2-C3-C4-C5 108°; C3-C4-C5-O6 -23°; C4-C5-O7-H17 178°; C2-C3-C8-C9 2°", "delta_e_ev": 0.013}

### CC[C@H]1CC[C@H](/N=N/[C@@H]2OCSC[C@H]2C(=O)OC)[C@H]2[C@@H](F)[C@@H]2C1

{"conformer": "1", "shape": "C1-C2-C3-C4 177°; C5-C6-N7-N8 109°; N7-N8-C9-O10 -157°; C13-C14-C15-O16 147°; C14-C15-O17-C18 -179°; N8 on C9 axial; C15 on C14 axial", "delta_e_ev": 0.000}
{"conformer": "2", "shape": "C1-C2-C3-C4 -58°; C5-C6-N7-N8 116°; N7-N8-C9-O10 0°; C13-C14-C15-O16 146°; C14-C15-O17-C18 -180°; N8 on C9 axial; C15 on C14 axial", "delta_e_ev": 0.042}
{"conformer": "3", "shape": "C1-C2-C3-C4 159°; C5-C6-N7-N8 115°; N7-N8-C9-O10 -150°; C13-C14-C15-O16 -126°; C14-C15-O17-C18 176°; N8 on C9 equatorial; C15 on C14 equatorial", "delta_e_ev": 0.062}
{"conformer": "4", "shape": "C1-C2-C3-C4 54°; C5-C6-N7-N8 114°; N7-N8-C9-O10 -111°; C13-C14-C15-O16 86°; C14-C15-O17-C18 177°; N8 on C9 equatorial; C15 on C14 equatorial", "delta_e_ev": 0.087}
{"conformer": "5", "shape": "C1-C2-C3-C4 53°; C5-C6-N7-N8 -11°; N7-N8-C9-O10 -142°; C13-C14-C15-O16 -126°; C14-C15-O17-C18 176°", "delta_e_ev": 0.157}

### CC[C@H]1CC[C@@H](/N=N/[C@H]2OCSC[C@@H]2C(=O)OC)[C@H]2[C@H](F)[C@H]2C1

{"conformer": "1", "shape": "C1-C2-C3-C4 164°; C5-C6-N7-N8 -124°; N7-N8-C9-O10 166°; C13-C14-C15-O16 -147°; C14-C15-O17-C18 179°; N8 on C9 axial; C15 on C14 axial", "delta_e_ev": 0.000}
{"conformer": "2", "shape": "C1-C2-C3-C4 61°; C5-C6-N7-N8 -121°; N7-N8-C9-O10 157°; C13-C14-C15-O16 -147°; C14-C15-O17-C18 180°; N8 on C9 axial; C15 on C14 axial", "delta_e_ev": 0.069}
{"conformer": "3", "shape": "C1-C2-C3-C4 58°; C5-C6-N7-N8 -87°; N7-N8-C9-O10 142°; C13-C14-C15-O16 -122°; C14-C15-O17-C18 179°", "delta_e_ev": 0.080}
{"conformer": "4", "shape": "C1-C2-C3-C4 165°; C5-C6-N7-N8 -134°; N7-N8-C9-O10 -8°; C13-C14-C15-O16 -73°; C14-C15-O17-C18 -179°", "delta_e_ev": 0.111}
{"conformer": "5", "shape": "C1-C2-C3-C4 -71°; C5-C6-N7-N8 -120°; N7-N8-C9-O10 148°; C13-C14-C15-O16 122°; C14-C15-O17-C18 -178°", "delta_e_ev": 0.117}

### C=C[C@](O)(CBr)OC

{"conformer": "1", "shape": "C1-C2-C3-O4 9°; C2-C3-O4-H12 -169°; C2-C3-C5-Br6 176°; C2-C3-O7-C8 -64°", "delta_e_ev": 0.000}
{"conformer": "2", "shape": "C1-C2-C3-O4 20°; C2-C3-O4-H12 52°; C2-C3-C5-Br6 -63°; C2-C3-O7-C8 175°", "delta_e_ev": 0.082}
{"conformer": "3", "shape": "C1-C2-C3-O4 -122°; C2-C3-O4-H12 51°; C2-C3-C5-Br6 -68°; C2-C3-O7-C8 177°", "delta_e_ev": 0.084}
{"conformer": "4", "shape": "C1-C2-C3-O4 8°; C2-C3-O4-H12 -171°; C2-C3-C5-Br6 66°; C2-C3-O7-C8 -59°", "delta_e_ev": 0.098}
{"conformer": "5", "shape": "C1-C2-C3-O4 21°; C2-C3-O4-H12 47°; C2-C3-C5-Br6 60°; C2-C3-O7-C8 -179°", "delta_e_ev": 0.148}